**Conformers of NS(=O)(=O)[C@]1(NC(=O)Cn2nnc(NO)n2)CCO[C@@H](B(O)O)C1, computed (isolated molecules, atoms numbered as in the SMILES, hydrogens last, ±0.1 kcal/mol)**

{"conformer": "1", "shape": "H25-N1-S2-O3 133°; N1-S2-C5-N6 -57°; S2-C5-N6-C7 -109°; C5-N6-C7-O8 -24°; N6-C7-C9-N10 -52°; hydrogen bond N6-H···N11 2.25 Å; hydrogen bond O22-H···O19 2.10 Å", "delta_e_kcal_per_mol": 0.00}
{"conformer": "2", "shape": "H25-N1-S2-O3 -130°; N1-S2-C5-N6 -52°; S2-C5-N6-C7 -123°; C5-N6-C7-O8 -17°; N6-C7-C9-N10 -43°; hydrogen bond O23-H···O19 2.12 Å", "delta_e_kcal_per_mol": 1.87}
{"conformer": "3", "shape": "H25-N1-S2-O3 -92°; N1-S2-C5-N6 95°; S2-C5-N6-C7 -60°; C5-N6-C7-O8 -6°; N6-C7-C9-N10 26°; S2 on C5 axial; N6 on C5 equatorial; B21 on C20 equatorial; hydrogen bond N1-H···O8 2.10 Å; hydrogen bond N6-H···N16 2.15 Å", "delta_e_kcal_per_mol": 2.59}
{"conformer": "4", "shape": "H25-N1-S2-O3 -120°; N1-S2-C5-N6 178°; S2-C5-N6-C7 -93°; C5-N6-C7-O8 -13°; N6-C7-C9-N10 -97°; hydrogen bond O15-H···O3 2.15 Å", "delta_e_kcal_per_mol": 10.45}
{"conformer": "5", "shape": "H25-N1-S2-O3 1°; N1-S2-C5-N6 -171°; S2-C5-N6-C7 -168°; C5-N6-C7-O8 4°; N6-C7-C9-N10 -19°", "delta_e_kcal_per_mol": 11.74}